## Electron affinities of radicals, computed (gas phase, 298.15 K, from a machine-learned potential, ±2 kJ/mol)

radical,anion,electron affinity (kJ/mol)
CC(C)c1cccc(C(=O)OCC[NH])c1,CC(C)c1cccc(C(=O)OCC[NH-])c1,103
[CH2]C(=O)C(O)C(=O)OCCO,[CH2-]C(=O)C(O)C(=O)OCCO,263
CC(=O)[C](O)C(=O)OCCO,CC(=O)[C-](O)C(=O)OCCO,230
CC(=O)C([O])C(=O)OCCO,CC(=O)C([O-])C(=O)OCCO,286
CC(=O)C(O)C(=O)OCC[O],CC(=O)C(O)C(=O)OCC[O-],269
Cc1nc(C([NH])=O)co1,Cc1nc(C([NH-])=O)co1,285
[C]#Cn1nnnc1C(C)C,[C-]#Cn1nnnc1C(C)C,383
C=CC([N]C=CC)c1cccs1,C=CC([N-]C=CC)c1cccs1,139
[CH2]S(=O)(=O)c1nc(Br)cs1,[CH2-]S(=O)(=O)c1nc(Br)cs1,272
CC(C)C(C)[CH]C(=O)O,CC(C)C(C)[CH-]C(=O)O,170
CC(C)C(C)CC([O])=O,CC(C)C(C)CC(=O)[O-],328
[C]#CCS(=O)(=O)NCC(=O)O,[C-]#CCS(=O)(=O)NCC(=O)O,377
C#C[CH]S(=O)(=O)NCC(=O)O,C#C[CH-]S(=O)(=O)NCC(=O)O,279
C#CCS(=O)(=O)[N]CC(=O)O,C#CCS(=O)(=O)[N-]CC(=O)O,387
C#CCS(=O)(=O)N[CH]C(=O)O,C#CCS(=O)(=O)N[CH-]C(=O)O,229
C#CCS(=O)(=O)NCC([O])=O,C#CCS(=O)(=O)NCC(=O)[O-],423
[NH]C(=O)CNc1cccc(C(F)(F)F)c1,[NH-]C(=O)CNc1cccc(C(F)(F)F)c1,350
NC(=O)[CH]Nc1cccc(C(F)(F)F)c1,NC(=O)[CH-]Nc1cccc(C(F)(F)F)c1,167
NC(=O)C[N]c1cccc(C(F)(F)F)c1,NC(=O)C[N-]c1cccc(C(F)(F)F)c1,235